## Computed tautomeric equilibria (gas phase, 298.15 K, ±1.5 kJ/mol)

tautomer A: tautomer B | ΔH (A to B) (kJ/mol) | ΔG (A to B) (kJ/mol)
- CN(C)N=C(S)NN: CN(C)NC(=S)NN | -40 | -42
- CN(C)NC(S)=NN: CN(C)NC(=S)NN | -46 | -48
- CNC(=S)N=C(O)O: CNC(=S)NC(=O)O | -46 | -48
- CNC(S)=NC(=O)O: CNC(=S)NC(=O)O | -54 | -53
- CN=C(S)NC(=O)O: CNC(=S)NC(=O)O | -69 | -67
- CN=C(S)N=C(O)O: CNC(=S)NC(=O)O | -88 | -89
- COCN=C(S)NCl: COCNC(=S)NCl | -58 | -57
- COCNC(S)=NCl: COCNC(=S)NCl | -18 | -16
- COCN=C(N)S: COCNC(N)=S | -54 | -52
- COCNC(=N)S: COCNC(N)=S | -56 | -55